Distorted molecules: calculated positions (Å), displacements from the relaxed shape (Å), forces (eV/Å, ±0.009) and work on the way back, half of force times distance (eV); atoms in the order of the SMILES, hydrogens last

CSCC(=O)C(=O)Cc1ccc(F)cc1

C1: at (-2.263, 0.187, 0.841); moved by (0.000, 0.000, 0.000); force (-0.002, 0.012, 0.018); work (0.000)
S2: at (-2.334, 0.904, -0.809); moved by (0.000, 0.000, 0.000); force (0.001, -0.001, -0.018); work (0.000)
C3: at (-1.525, 2.493, -0.491); moved by (0.000, 0.000, 0.000); force (-0.007, 0.037, 0.003); work (0.000)
C4: at (-0.110, 2.181, -0.115); moved by (0.000, 0.000, 0.000); force (-0.020, 0.009, -0.027); work (0.000)
O5: at (0.323, 2.239, 1.015); moved by (0.000, 0.000, 0.000); force (0.011, -0.009, 0.028); work (0.000)
C6: at (0.810, 1.716, -1.255); moved by (0.000, 0.000, 0.000); force (-0.034, 0.013, -0.024); work (0.000)
O7: at (0.623, 2.124, -2.377); moved by (0.000, 0.000, 0.000); force (0.013, -0.010, 0.011); work (0.000)
C8: at (1.931, 0.786, -0.861); moved by (0.000, 0.000, 0.000); force (0.038, -0.009, -0.006); work (0.000)
C9: at (1.370, -0.495, -0.292); moved by (0.000, 0.000, 0.000); force (-0.005, -0.012, -0.006); work (0.000)
C10: at (0.626, -1.349, -1.106); moved by (0.000, 0.000, 0.000); force (0.007, 0.258, -0.495); work (0.000)
C11: at (0.073, -2.519, -0.600); moved by (0.000, 0.000, 0.000); force (0.046, 1.240, -2.440); work (0.000)
C12: at (0.331, -2.706, 0.685); moved by (0.053, 0.113, -0.050); force (-2.814, -5.982, 2.638); work (0.479)
F13: at (-0.255, -3.946, 1.234); moved by (0.000, 0.000, 0.000); force (0.986, 2.099, -0.929); work (0.000)
C14: at (1.006, -1.997, 1.575); moved by (0.000, 0.000, 0.000); force (1.513, 2.068, 0.944); work (0.000)
C15: at (1.547, -0.828, 1.049); moved by (0.000, 0.000, 0.000); force (0.303, 0.440, 0.204); work (0.000)
H16: at (-1.236, 0.030, 1.164); moved by (0.000, 0.000, 0.000); force (-0.002, 0.004, 0.003); work (0.000)
H17: at (-2.765, -0.775, 0.775); moved by (0.000, 0.000, 0.000); force (-0.002, -0.019, -0.001); work (0.000)
H18: at (-2.788, 0.818, 1.556); moved by (0.000, 0.000, 0.000); force (0.007, -0.004, -0.002); work (0.000)
H19: at (-2.024, 3.039, 0.306); moved by (0.000, 0.000, 0.000); force (0.013, -0.015, -0.014); work (0.000)
H20: at (-1.564, 3.039, -1.431); moved by (0.000, 0.000, 0.000); force (0.001, -0.011, 0.019); work (0.000)
H21: at (2.542, 1.283, -0.108); moved by (0.000, 0.000, 0.000); force (0.001, -0.002, 0.000); work (0.000)
H22: at (2.533, 0.603, -1.749); moved by (0.000, 0.000, 0.000); force (-0.012, 0.003, 0.016); work (0.000)
H23: at (0.467, -1.094, -2.146); moved by (0.000, 0.000, 0.000); force (0.025, 0.053, -0.021); work (0.000)
H24: at (-0.507, -3.188, -1.218); moved by (0.000, 0.000, 0.000); force (0.052, -0.052, 0.279); work (0.000)
H25: at (1.138, -2.268, 2.611); moved by (0.000, 0.000, 0.000); force (-0.145, -0.171, -0.152); work (0.000)
H26: at (2.103, -0.162, 1.694); moved by (0.000, 0.000, 0.000); force (0.027, 0.057, -0.025); work (0.000)

Sum of the work: 0.479 eV. Energy above the relaxed shape: 0.513 eV

C=C=CCc1cccs1

C1: at (1.903, -0.859, 3.195); moved by (0.000, 0.000, 0.000); force (0.000, -0.007, 0.000); work (0.000)
C2: at (1.584, -0.184, 2.121); moved by (0.000, 0.000, 0.000); force (-0.012, -0.002, 0.011); work (0.000)
C3: at (1.248, 0.486, 1.050); moved by (0.000, 0.000, 0.000); force (-0.044, 0.090, -0.023); work (0.000)
C4: at (-0.176, 0.845, 0.708); moved by (0.000, 0.000, 0.000); force (-0.154, 2.243, -0.155); work (0.000)
C5: at (-0.618, 0.263, -0.602); moved by (0.000, 0.000, 0.000); force (-0.010, 0.137, -0.011); work (0.000)
C6: at (-1.173, 0.914, -1.668); moved by (0.000, 0.000, 0.000); force (-0.012, -0.013, -0.015); work (0.000)
C7: at (-1.500, 0.045, -2.747); moved by (0.000, 0.000, 0.000); force (0.008, 0.004, 0.009); work (0.000)
C8: at (-1.183, -1.254, -2.477); moved by (0.000, 0.000, 0.000); force (-0.002, 0.002, 0.010); work (0.000)
S9: at (-0.486, -1.424, -0.921); moved by (0.000, 0.000, 0.000); force (0.016, -0.011, 0.021); work (0.000)
H10: at (2.141, -0.353, 4.121); moved by (0.000, 0.000, 0.000); force (0.003, -0.006, -0.009); work (0.000)
H11: at (1.942, -1.940, 3.180); moved by (0.000, 0.000, 0.000); force (-0.005, 0.014, 0.004); work (0.000)
H12: at (2.020, 0.787, 0.350); moved by (0.000, 0.000, 0.000); force (-0.001, -0.002, -0.006); work (0.000)
H13: at (-0.285, 2.037, 0.628); moved by (-0.010, 0.108, -0.007); force (0.216, -2.550, 0.176); work (0.139)
H14: at (-0.829, 0.511, 1.514); moved by (0.000, 0.000, 0.000); force (-0.005, 0.102, -0.004); work (0.000)
H15: at (-1.343, 1.981, -1.676); moved by (0.000, 0.000, 0.000); force (0.007, -0.001, 0.008); work (0.000)
H16: at (-1.943, 0.369, -3.675); moved by (0.000, 0.000, 0.000); force (-0.007, 0.006, -0.014); work (0.000)
H17: at (-1.312, -2.116, -3.109); moved by (0.000, 0.000, 0.000); force (0.000, -0.004, -0.003); work (0.000)

Sum of the work: 0.139 eV. Energy above the relaxed shape: 0.154 eV